A molecule relaxed and distorted, calculated positions (Å). Atoms in the order of the SMILES, hydrogens last

## CC(C)/C=C\[C@H]1C[C@@H]1C(C)(C)C

Relaxed:
34
positions
C -3.393 0.141 -2.421
C -2.599 0.354 -1.133
C -3.541 0.674 0.027
C -1.605 1.463 -1.313
C -0.277 1.394 -1.163
C 0.513 0.210 -0.784
C 1.942 0.091 -1.273
C 1.669 0.385 0.169
C 1.951 -0.589 1.301
C 1.842 -2.049 0.873
C 3.367 -0.329 1.811
C 0.946 -0.319 2.421
H -4.127 -0.655 -2.298
H -2.735 -0.121 -3.249
H -3.929 1.053 -2.692
H -2.071 -0.572 -0.900
H -2.989 0.786 0.959
H -4.073 1.609 -0.164
H -4.282 -0.115 0.154
H -2.034 2.423 -1.588
H 0.300 2.300 -1.321
H -0.025 -0.723 -0.704
H 2.286 -0.895 -1.545
H 2.319 0.891 -1.893
H 1.840 1.417 0.459
H 2.587 -2.304 0.120
H 2.013 -2.693 1.736
H 0.854 -2.288 0.477
H 4.098 -0.492 1.018
H 3.472 0.698 2.163
H 3.609 -0.997 2.640
H 0.996 0.721 2.748
H 1.149 -0.956 3.285
H -0.072 -0.515 2.082

225.2 kJ/mol higher:
34
positions
C -3.393 0.141 -2.421
C -2.599 0.354 -1.133
C -3.541 0.674 0.027
C -1.605 1.463 -1.313
C -0.277 1.394 -1.163
C 0.513 0.210 -0.784
C 1.838 0.387 -1.192
C 1.669 0.385 0.169
C 1.951 -0.589 1.301
C 1.842 -2.049 0.873
C 3.367 -0.329 1.811
C 0.946 -0.319 2.421
H -4.127 -0.655 -2.298
H -2.735 -0.121 -3.249
H -3.929 1.053 -2.692
H -2.071 -0.572 -0.900
H -2.989 0.786 0.959
H -4.073 1.609 -0.164
H -4.282 -0.115 0.154
H -2.034 2.423 -1.588
H 0.300 2.300 -1.321
H -0.025 -0.723 -0.704
H 2.286 -0.895 -1.545
H 2.319 0.891 -1.893
H 1.840 1.417 0.459
H 2.587 -2.304 0.120
H 2.013 -2.693 1.736
H 0.854 -2.288 0.477
H 4.098 -0.492 1.018
H 3.472 0.698 2.163
H 3.609 -0.997 2.640
H 0.996 0.721 2.748
H 1.149 -0.956 3.285
H -0.072 -0.515 2.082